# Geometry and vibrations of c1ccc(SCc2ncsn2)nc1, C8H7N3S2 (computed, isolated molecules, Å, at the energy minimum)

20
C8H7N3S2
C 1.9353 0.2107 -1.6259
S 3.5160 1.8737 -2.3327
C -0.7458 -0.9476 2.1668
S -0.6345 -0.7370 -1.7466
C -2.8078 0.0480 1.5106
H -0.0636 -1.3180 2.9207
C -1.9719 -0.4129 2.5249
H -2.9892 0.3225 -0.6187
N -0.3219 -1.0503 0.9016
H -2.2610 -0.3567 3.5634
C -2.3809 -0.0374 0.1987
C -1.1235 -0.5977 -0.0530
H 1.4320 -1.6990 -2.3938
C 2.5678 2.1690 -0.9464
H 2.6354 3.0696 -0.3561
C 1.1365 -1.0475 -1.5771
H -3.7725 0.4769 1.7419
N 2.8228 0.4005 -2.5788
N 1.7541 1.1847 -0.6783
H 1.2723 -1.5517 -0.6213

Harmonic vibrations (cm^-1): 23, 26, 47, 122, 161, 192, 275, 304, 397, 405, 436, 487, 509, 604, 627, 681, 732, 746, 747, 768, 774, 831, 852, 874, 889, 892, 973, 979, 1005, 1007, 1064, 1113, 1153, 1167, 1186, 1253, 1271, 1275, 1315, 1346, 1418, 1450, 1452, 1493, 1521, 1608, 1629, 3078, 3156, 3177, 3190, 3203, 3217, 3231
Zero-point energy: 3.864 eV
Entropy at 298.15 K (vibrations below 60 cm^-1 counted as 60): 444.7 J/(mol K)
Rotational constants (GHz): 1.519, 0.334, 0.306